## Calculated electron affinities of radicals (gas phase, 298.15 K, ±2 kJ/mol)

| radical | anion | electron affinity (kJ/mol) |
| --- | --- | --- |
| COC(=O)c1ccccc1[NH] | COC(=O)c1ccccc1[NH-] | 208.3 |
| COC(=O)c1ccccc1C([NH])=O | COC(=O)c1ccccc1C([NH-])=O | 313.2 |